Computed positions (Å), relaxed molecules. Atoms in the order of the SMILES, hydrogens last

**C#C/C=C/O[C@@H](C=C)CN**

atom x y z
C1 2.578 -2.539 -2.810
C2 1.898 -1.858 -2.080
C3 1.103 -1.033 -1.236
C4 0.388 -1.578 -0.238
O5 -0.393 -0.947 0.662
C6 -0.462 0.481 0.614
C7 -1.331 0.944 -0.513
C8 -1.020 1.954 -1.321
C9 -1.033 0.901 1.966
N10 -0.256 0.487 3.121
H11 3.173 -3.142 -3.449
H12 1.086 0.025 -1.439
H13 0.389 -2.645 -0.067
H14 0.552 0.883 0.506
H15 -2.281 0.430 -0.612
H16 -1.699 2.293 -2.089
H17 -0.070 2.469 -1.236
H18 -1.130 1.986 1.969
H19 -2.037 0.484 2.054
H20 0.659 0.917 3.105
H21 -0.112 -0.513 3.093

Bonds of each atom but hydrogen, with their lengths:
C1: C2 1.208, H11 1.061
C2: C1 1.208, C3 1.423
C3: C2 1.423, C4 1.343, H12 1.077
C4: C3 1.343, O5 1.348, H13 1.081
O5: C4 1.348, C6 1.430
C6: O5 1.430, C7 1.497, C9 1.527, H14 1.096
C7: C6 1.497, C8 1.330, H15 1.085
C8: C7 1.330, H16 1.080, H17 1.084
C9: C6 1.527, N10 1.452, H18 1.089, H19 1.091
N10: C9 1.452, H20 1.011, H21 1.011

Angles: C1–C2–C3 179°, C2–C3–C4 120°, C3–C4–O5 128°, C4–O5–C6 118°, O5–C6–C7 111°, O5–C6–C9 105°, C7–C6–C9 111°, C6–C7–C8 124°, C6–C9–N10 115°

C6 [C@@H]: H14, C7, C9 clockwise seen from O5
C3=C4 E: C2 and O5 on opposite sides

**C=CC(=O)C(=O)c1ccccc1**

atom x y z
C1 0.959 2.170 3.477
C2 0.742 0.992 2.887
C3 0.905 0.856 1.421
O4 1.360 1.727 0.709
C5 0.539 -0.516 0.841
O6 0.783 -1.483 1.537
C7 -0.040 -0.632 -0.518
C8 -0.488 0.476 -1.241
C9 -1.066 0.295 -2.492
C10 -1.193 -0.982 -3.027
C11 -0.747 -2.088 -2.308
C12 -0.176 -1.915 -1.057
H13 0.826 2.298 4.541
H14 1.273 3.021 2.890
H15 0.429 0.118 3.436
H16 -0.376 1.469 -0.838
H17 -1.413 1.152 -3.050
H18 -1.640 -1.116 -4.002
H19 -0.846 -3.081 -2.724
H20 0.169 -2.759 -0.478

Bonds of each atom but hydrogen, with their lengths:
C1: C2 1.335, H13 1.080, H14 1.080
C2: C1 1.335, C3 1.481, H15 1.079
C3: C2 1.481, O4 1.214, C5 1.534
O4: C3 1.214
C5: C3 1.534, O6 1.216, C7 1.482
O6: C5 1.216
C7: C5 1.482, C8 1.397, C12 1.398
C8: C7 1.397, C9 1.390, H16 1.077
C9: C8 1.390, C10 1.390, H17 1.080
C10: C9 1.390, C11 1.393, H18 1.081
C11: C10 1.393, C12 1.386, H19 1.081
C12: C7 1.398, C11 1.386, H20 1.080

Angles: C1–C2–C3 120°, C2–C3–O4 124°, C2–C3–C5 115°, O4–C3–C5 121°, C3–C5–O6 117°, C3–C5–C7 121°, O6–C5–C7 123°, C5–C7–C8 123°, C5–C7–C12 118°, C8–C7–C12 120°, C7–C8–C9 120°, C8–C9–C10 120°, C9–C10–C11 120°, C10–C11–C12 120°, C7–C12–C11 120°